Calculated tautomeric equilibria (isolated molecules, 298.15 K, from a machine-learned potential, ±3 kJ/mol):

tautomer A: tautomer B; ΔH (A to B) (kJ/mol); ΔG (A to B) (kJ/mol)
- C=C(O)Nc1cccc(NCC#N)c1: CC(=O)Nc1cccc(NCC#N)c1; -103; -105
- CC(O)=Nc1cccc(NCC#N)c1: CC(=O)Nc1cccc(NCC#N)c1; -40; -42
- C=C(O)Nc1cccc(NC=C(O)O)c1: CC(=O)Nc1cccc(NCC(=O)O)c1; -196; -200
- C=C(O)Nc1cccc(NCC(=O)O)c1: CC(=O)Nc1cccc(NCC(=O)O)c1; -103; -106
- CC(O)=Nc1cccc(NC=C(O)O)c1: CC(=O)Nc1cccc(NCC(=O)O)c1; -136; -140
- CC(=O)Nc1cccc(N=CC(O)O)c1: CC(=O)Nc1cccc(NCC(=O)O)c1; -94; -93
- CC(=O)Nc1cccc(NC=C(N)O)c1: CC(=O)Nc1cccc(NCC(N)=O)c1; -94; -95
- C=C(O)Nc1cccc(N=CC(N)O)c1: CC(=O)Nc1cccc(NCC(N)=O)c1; -199; -201
- CC(=O)Nc1cccc(N=CC(N)O)c1: CC(=O)Nc1cccc(NCC(N)=O)c1; -93; -93
- CC(O)=Nc1cccc(NCC(N)=O)c1: CC(=O)Nc1cccc(NCC(N)=O)c1; -47; -49
- C=C(O)Nc1cccc(NCC2CC2)c1: CC(=O)Nc1cccc(NCC2CC2)c1; -104; -107
- CC(O)=Nc1cccc(NCC2CC2)c1: CC(=O)Nc1cccc(NCC2CC2)c1; -43; -46